## Geometry of O[C@@H](Br)[C@H](O)CC1CC1, C6H11BrO2 (calculated, isolated molecules, Å, at the energy minimum)

Rotational constants (GHz): 1.988, 0.584, 0.505

20
O[C@@H](Br)[C@H](O)CC1CC1 C6H11BrO2
O 0.9045 0.1454 -3.4151
C 1.1013 -0.5006 -2.2207
Br 2.9416 -0.1657 -1.5449
C 0.0653 -0.0916 -1.1894
O 0.0650 1.3263 -1.1841
C 0.2536 -0.6835 0.1938
C -0.8937 -0.3385 1.1073
C -0.6841 -0.3529 2.5902
C -0.8677 0.9603 1.8813
H 0.7247 1.0699 -3.2046
H 1.0886 -1.5706 -2.3974
H -0.8876 -0.4517 -1.6027
H -0.5037 1.6162 -0.4676
H 0.3452 -1.7692 0.1006
H 1.1883 -0.3126 0.6166
H -1.8697 -0.6621 0.7669
H -1.4895 -0.7043 3.2156
H 0.3079 -0.5902 2.9447
H -1.7968 1.4885 2.0319
H 0.0070 1.5871 1.7777